**Heats of reaction (computed, gas phase, 298.15 K, ±4 kJ/mol)**

reaction	type	reaction enthalpy (kJ/mol)	ΔG (kJ/mol)
CSC1CCC(C(=O)O)C(NC(C)=O)C1 + methylamine (CN) = CNC(=O)C1CCC(SC)CC1NC(C)=O + water (O)	condensation of the acid with methylamine	-38.1	-29.0
CSC1CCC(C(=O)O)C(NC(C)=O)C1 + hydrogen peroxide (OO) = CC(=O)NC1CC(S(C)=O)CCC1C(=O)O + water (O)	oxidation of the sulfur atom with hydrogen peroxide	-220.4	-213.2
CSC1CCC(C(=O)O)C(NC(C)=O)C1 + chlorine (ClCl) = CSC1CC(Cl)C(C(=O)O)C(NC(C)=O)C1 + hydrogen chloride (Cl)	chlorination of a saturated carbon	-124.2	-123.3
CSC1CCC(C(=O)O)C(NC(C)=O)C1 + methanol (CO) = COC(=O)C1CCC(SC)CC1NC(C)=O + water (O)	esterification with methanol	-17.1	-11.7
CSC1CCC(C(=O)O)C(NC(C)=O)C1 = CSC1CCCC(NC(C)=O)C1 + carbon dioxide (O=C=O)	loss of carbon dioxide	-21.7	-69.5
CSC1CCC(C(=O)O)C(NC(C)=O)C1 + water (O) = acetic acid (CC(=O)O) + CSC1CCC(C(=O)O)C(N)C1	hydrolysis of the C(=O)-N bond	19.9	14.9
CSC1CCC(C(=O)O)C(NC(C)=O)C1 + methane (C) = ethane (CC) + CSC1CCC(C(=O)O)C(NC=O)C1	exchange of groups with methane	36.4	35.9
CSC1CCC(C(=O)O)C(NC(C)=O)C1 + chlorine (ClCl) = CSC1CC(NC(C)=O)C(C(=O)O)CC1Cl + hydrogen chloride (Cl)	chlorination of a saturated carbon	-123.6	-118.9
CSC1CCC(C(C)(C)C)CC1NC(C)=O + methane (C) = isobutane (CC(C)C) + CSC1CCC(C)CC1NC(C)=O	exchange of groups with methane	12.1	1.6
CSC1CCC(C(C)(C)C)CC1NC(C)=O + chlorine (ClCl) = CSC1CC(Cl)C(C(C)(C)C)CC1NC(C)=O + hydrogen chloride (Cl)	chlorination of a saturated carbon	-127.7	-122.8
CSC1CCC(C(C)(C)C)CC1NC(C)=O + water (O) = acetic acid (CC(=O)O) + CSC1CCC(C(C)(C)C)CC1N	hydrolysis of the C(=O)-N bond	26.6	20.1
CSC1CCC(C(C)(C)C)CC1NC(C)=O + methane (C) = ethane (CC) + CSC1CCC(C(C)(C)C)CC1NC=O	exchange of groups with methane	37.5	36.5
CSC1CCC(C(C)(C)C)CC1NC(C)=O + hydrogen peroxide (OO) = CC(=O)NC1CC(C(C)(C)C)CCC1S(C)=O + water (O)	oxidation of the sulfur atom with hydrogen peroxide	-224.6	-215.7
CSC1CCC(C(C)(C)C)CC1NC(C)=O + chlorine (ClCl) = CSC1CCC(C(C)(C)C)CC1NC(=O)CCl + hydrogen chloride (Cl)	chlorination of a saturated carbon	-112.9	-107.9
CSC1CCC(C(F)(F)F)C(C(C)C)C1 + methane (C) = ethane (CC) + CCC1CC(SC)CCC1C(F)(F)F	exchange of groups with methane	13.5	8.4
CSC1CCC(C(F)(F)F)C(C(C)C)C1 + chlorine (ClCl) = CSC1CCC(C(F)(F)F)C(Cl)(C(C)C)C1 + hydrogen chloride (Cl)	chlorination of a saturated carbon	-120.5	-114.4
CSC1CCC(C(F)(F)F)C(C(C)C)C1 + hydrogen peroxide (OO) = CC(C)C1CC(S(C)=O)CCC1C(F)(F)F + water (O)	oxidation of the sulfur atom with hydrogen peroxide	-217.7	-210.6
CSC1CCC(C(F)(F)F)C(C(C)C)C1 + methane (C) = propane (CCC) + CSC1CCC(C(F)(F)F)C(C)C1	exchange of groups with methane	9.3	-0.2
CSC1CCC(C(N)=O)C(CN)C1 + chlorine (ClCl) = CSC1CCC(Cl)(C(N)=O)C(CN)C1 + hydrogen chloride (Cl)	chlorination of a saturated carbon	-127.9	-123.0
CSC1CCC(C(N)=O)C(CN)C1 + hydrogen peroxide (OO) = CS(=O)C1CCC(C(N)=O)C(CN)C1 + water (O)	oxidation of the sulfur atom with hydrogen peroxide	-218.8	-210.7
CSC1CCC(C(N)=O)C(CN)C1 + methane (C) = methylamine (CN) + CSC1CCC(C(N)=O)C(C)C1	exchange of groups with methane	26.2	12.0
CSC1CCC(C(N)=O)C(CN)C1 + water (O) = CSC1CCC(C(=O)O)C(CN)C1 + ammonia (N)	hydrolysis of the C(=O)-N bond	12.3	9.2
CSC1CCC(C(N)=O)C(CN)C1 + methane (C) = CSC1CCC(C)C(CN)C1 + formamide (NC=O)	exchange of groups with methane	47.5	34.2
CSC1CCC(C(N)=O)C(CN)C1 + chlorine (ClCl) = CSC1CC(CN)C(C(N)=O)CC1Cl + hydrogen chloride (Cl)	chlorination of a saturated carbon	-121.7	-119.3
CSC1CCC(C(N)=O)CC1C(C)C + hydrogen peroxide (OO) = CC(C)C1CC(C(N)=O)CCC1S(C)=O + water (O)	oxidation of the sulfur atom with hydrogen peroxide	-212.4	-201.6
CSC1CCC(C(N)=O)CC1C(C)C + methane (C) = propane (CCC) + CSC1CCC(C(N)=O)CC1C	exchange of groups with methane	12.1	3.8
CSC1CCC(C(N)=O)CC1C(C)C + water (O) = CSC1CCC(C(=O)O)CC1C(C)C + ammonia (N)	hydrolysis of the C(=O)-N bond	3.0	5.4
CSC1CCC(C(N)=O)CC1C(C)C + chlorine (ClCl) = CSC1CCC(C(N)=O)CC1C(C)CCl + hydrogen chloride (Cl)	chlorination of a saturated carbon	-116.0	-113.9
CSC1CCC(C(N)=O)CC1C(C)C + chlorine (ClCl) = CC(C)C1CC(C(N)=O)CCC1SCCl + hydrogen chloride (Cl)	chlorination of a saturated carbon	-112.9	-106.9
CSC1CCC(C=O)C(C(F)(F)F)C1 + methane (C) = formaldehyde (C=O) + CSC1CCC(C)C(C(F)(F)F)C1	exchange of groups with methane	39.9	34.4
CSC1CCC(C=O)C(C(F)(F)F)C1 + hydrogen peroxide (OO) = CSC1CCC(C(=O)O)C(C(F)(F)F)C1 + water (O)	oxidation of the C(=O)-H group with hydrogen peroxide	-370.3	-365.3
CSC1CCC(C=O)C(C(F)(F)F)C1 + methanol (CO) = COC(O)C1CCC(SC)CC1C(F)(F)F	addition of methanol to the carbonyl group	-49.1	4.6
CSC1CCC(C=O)C(C(F)(F)F)C1 + water (O) = CSC1CCC(C(O)O)C(C(F)(F)F)C1	hydration of the carbonyl group	-24.1	24.5
CSC1CCC(C=O)C(C(F)(F)F)C1 + hydrogen peroxide (OO) = CS(=O)C1CCC(C=O)C(C(F)(F)F)C1 + water (O)	oxidation of the sulfur atom with hydrogen peroxide	-213.5	-207.8
CSC1CCC(C=O)C(C(F)(F)F)C1 + chlorine (ClCl) = CSC1CCC(C=O)C(Cl)(C(F)(F)F)C1 + hydrogen chloride (Cl)	chlorination of a saturated carbon	-108.9	-105.8
CSC1CCC(C=O)C(C(F)(F)F)C1 + chlorine (ClCl) = O=CC1CCC(SCCl)CC1C(F)(F)F + hydrogen chloride (Cl)	chlorination of a saturated carbon	-113.6	-109.9
CSC1CCC(C=O)C(C(F)(F)F)C1 + methylamine (CN) = CN=CC1CCC(SC)CC1C(F)(F)F + water (O)	imine formation with methylamine	-22.0	-17.4
CSC1CCC(CN)CC1C + methane (C) = methylamine (CN) + CSC1CCC(C)CC1C	exchange of groups with methane	24.5	17.9
CSC1CCC(CN)CC1C + chlorine (ClCl) = CSC1CCC(Cl)(CN)CC1C + hydrogen chloride (Cl)	chlorination of a saturated carbon	-146.3	-140.3
CSC1CCC(CN)CC1C + chlorine (ClCl) = CSC1CC(Cl)C(CN)CC1C + hydrogen chloride (Cl)	chlorination of a saturated carbon	-125.8	-122.5
CSC1CCC(CN)CC1C + hydrogen peroxide (OO) = CC1CC(CN)CCC1S(C)=O + water (O)	oxidation of the sulfur atom with hydrogen peroxide	-216.1	-208.3
CSC1CCC(Cc2ccccc2)CC1S + chlorine (ClCl) = CSC1(Cl)CCC(Cc2ccccc2)CC1S + hydrogen chloride (Cl)	chlorination of a saturated carbon	-127.0	-120.3
CSC1CCC(Cc2ccccc2)CC1S + chlorine (ClCl) = CSC1CCC(Cc2ccc(Cl)cc2)CC1S + hydrogen chloride (Cl)	chlorination of the aromatic ring	-122.9	-119.3
CSC1CCC(Cc2ccccc2)CC1S + methane (C) = CSC1CCC(C)CC1S + toluene (Cc1ccccc1)	exchange of groups with methane	15.2	-0.1
CSC1CCC(Cc2ccccc2)CC1S + chlorine (ClCl) = CSC1CCC(Cc2ccccc2Cl)CC1S + hydrogen chloride (Cl)	chlorination of the aromatic ring	-119.8	-115.7
CSC1CCC(Cc2ccccc2)CC1S + nitric acid (O[N+](=O)[O-]) = CSC1CCC(Cc2ccc([N+](=O)[O-])cc2)CC1S + water (O)	nitration of the aromatic ring with nitric acid	-124.2	-117.7
CSC1CCC(Cc2ccccc2)CC1S + hydrogen peroxide (OO) = CS(=O)C1CCC(Cc2ccccc2)CC1S + water (O)	oxidation of the sulfur atom with hydrogen peroxide	-216.1	-210.5
CSC1CCC(Cc2ccccc2)CC1S + nitric acid (O[N+](=O)[O-]) = CSC1CCC(Cc2cccc([N+](=O)[O-])c2)CC1S + water (O)	nitration of the aromatic ring with nitric acid	-123.7	-116.9
CSC1CCC(Cc2ccccc2)CC1S + chlorine (ClCl) = CSC1CCC(Cc2ccccc2)C(Cl)C1S + hydrogen chloride (Cl)	chlorination of a saturated carbon	-131.4	-126.5